Electron affinities of radicals, calculated (isolated molecules, 298.15 K, machine-learned potential, ±0.5 kcal/mol):

radical: anion, electron affinity (kcal/mol)
[NH]c1ccccc1C=O: [NH-]c1ccccc1C=O, 54.3
[NH]c1ccccc1Cl: [NH-]c1ccccc1Cl, 44.8